Tautomers, calculated (gas phase, 298.15 K, ±3 kJ/mol):

tautomer A: tautomer B, ΔH (A to B) (kJ/mol), ΔG (A to B) (kJ/mol)
- CC(=CO)OC1=NN=C(N)C1: CC(C=O)Oc1cc(N)n[nH]1, -56.4, -60.4
- CC(=CO)Oc1cc(N)[nH]n1: CC(C=O)Oc1cc(N)n[nH]1, -24.4, -26.9
- CC(C=O)Oc1cc(N)[nH]n1: CC(C=O)Oc1cc(N)n[nH]1, 6.2, 5.9
- CC(C=O)Oc1cc(=N)[nH][nH]1: CC(C=O)Oc1cc(N)n[nH]1, -74.7, -77.1
- CC(CB(O)O)C1=C(Cl)C(C(=O)CO)N=C1: CC(CB(O)O)c1c[nH]c(C(=O)CO)c1Cl, -90.1, -91.1
- CC(CB(O)O)C1C=NC(C(O)C=O)=C1Cl: CC(CB(O)O)c1c[nH]c(C(=O)CO)c1Cl, -120.8, -116.5
- CC(CB(O)O)C1=C(Cl)C(C(O)=CO)N=C1: CC(CB(O)O)c1c[nH]c(C(=O)CO)c1Cl, -116.3, -116.0
- CC(CB(O)O)C1=C(Cl)C(=C(O)CO)N=C1: CC(CB(O)O)c1c[nH]c(C(=O)CO)c1Cl, -89.6, -86.4
- CC(CBr)(c1nnc(S(N)(=O)=O)[nH]1)C(N)N: CC(CBr)(c1n[nH]c(S(N)(=O)=O)n1)C(N)N, -9.6, -12.8
- CC(CBr)(c1nc(S(N)(=O)=O)n[nH]1)C(N)N: CC(CBr)(c1n[nH]c(S(N)(=O)=O)n1)C(N)N, 0.8, 0.0
- CC(CBr)c1nn[nH]n1: CC(CBr)c1nnn[nH]1, 3.0, 4.1
- CC(C=C(O)O)N1CCCC2CCCSC2N1: CC(CC(=O)O)N1CCCC2CCCSC2N1, -110.8, -112.3